Geometry, computed (isolated molecules, Å, at the energy minimum)

C#C/C=C\[C@H](C=O)c1ccncc1, C11H9NO:

22
C11H9NO
H 1.3035 -3.8661 2.0352
H -2.8345 2.3638 -1.5923
C 1.0506 0.1860 -0.1569
C -1.0068 1.4438 -0.9417
H 1.3869 -0.8510 -0.2374
C 1.1860 0.6520 1.2597
O 2.4617 2.0253 -0.8242
C 1.8857 1.0083 -1.1182
N -3.0882 0.3332 -1.4053
C 1.2930 -0.1797 2.3046
H -0.7418 -1.8798 -0.4294
H 1.9119 0.6188 -2.1509
C 1.3015 -1.6009 2.1837
H -3.1094 -1.7054 -1.1470
C -2.4934 -0.8178 -1.0828
C -2.3414 1.4371 -1.3290
H 1.1818 1.7201 1.4282
C -0.3957 0.2371 -0.6115
H 1.3724 0.2235 3.3048
H -0.4594 2.3766 -0.9033
C -1.1655 -0.9185 -0.6858
C 1.3011 -2.8062 2.0996

Rotational constants (GHz): 1.056, 0.629, 0.447

C=C(C)C/C(=N/C)P(C)C, C8H16NP:

26
C8H16NP
H 1.1874 -0.8261 2.7714
C 0.8374 -1.2226 -1.5605
H -1.4752 0.0084 -0.9743
H 0.4459 -2.9406 1.7756
H 1.2129 1.9747 0.5312
P 1.1106 -1.1417 0.2542
H 1.5653 -1.9257 -1.9650
H 1.2678 3.1511 -0.8935
C 0.1923 -0.5008 3.0910
H 1.0230 -0.2497 -2.0106
H -1.9791 1.1012 0.3067
H -1.0047 1.5322 -2.9025
H -0.1612 -1.5669 -1.8294
H 1.0362 -3.5552 0.2332
H -0.3552 -1.3642 3.4712
N -0.5859 0.1382 2.0459
C -0.3537 1.8130 -0.8806
H -2.0158 2.6179 -1.9665
H 0.3002 0.2025 3.9140
H -0.4383 3.1713 -2.5461
H -0.6114 -2.9086 0.3518
C -0.9813 2.3186 -2.1447
C 0.4150 -2.7904 0.6991
C 0.7698 2.3359 -0.3864
C -1.1053 0.6908 -0.2041
C -0.2968 -0.0635 0.8186

Rotational constants (GHz): 1.556, 0.824, 0.641

O=C(B(O)O)[C@H]1CCC[C@H](Cl)C1, C7H12BClO3:

24
C7H12BClO3
H -0.6865 2.5640 1.3463
O 3.0649 -2.7145 0.9138
H 1.1448 0.8909 1.1931
O 3.2252 -0.4323 0.2972
C 0.1846 -0.3617 -0.3063
H -2.9531 0.3745 -1.5572
C -1.2183 -0.6702 -0.8102
H 4.1558 -0.5467 0.5048
C 0.1395 0.6391 0.8574
H 0.7822 0.0986 -1.1012
Cl 0.3451 2.8497 -0.7176
H -1.4248 1.0623 -2.0755
O 0.3673 -2.6700 0.2954
H 2.3814 -3.3944 0.9563
C -0.6142 1.9061 0.4840
H -2.5845 1.1824 0.7416
C -1.9939 1.6048 -0.0777
H -1.1673 -1.3753 -1.6400
H -2.4755 2.5331 -0.3827
H -1.7751 -1.1709 -0.0142
C 0.9300 -1.5917 0.1479
B 2.5071 -1.5656 0.4757
H -0.3946 0.1813 1.6969
C -1.9401 0.6065 -1.2278

Rotational constants (GHz): 1.324, 0.505, 0.399

CN(CCC#N)C(=O)Cc1ccncc1, C11H13N3O:

28
C11H13N3O
C -1.0583 0.9054 -0.9142
C 0.0251 2.3633 0.8363
C 0.9857 -1.1721 -0.6232
H -0.7042 2.0250 1.5605
C -1.2155 -0.2223 0.0901
H -0.8295 0.5279 -1.9100
C -1.3623 -3.2454 0.8563
C 1.8994 3.2906 -0.8868
H 0.6260 -2.5801 1.3948
C -0.9623 -3.9423 -0.3657
C -0.0071 1.8937 -0.4750
O -2.1882 -0.2682 0.8334
C 0.9590 2.3768 -1.3501
H -1.4394 -3.9697 1.6665
N -0.2310 -1.1555 0.1696
H 0.9861 2.0499 -2.3814
H -2.0310 1.3916 -0.9561
H -2.3410 -2.7925 0.7081
H 1.1786 -2.1862 -0.9684
H 2.6585 3.6753 -1.5558
N 1.9401 3.7422 0.3676
C -0.3583 -2.1495 1.2201
H 0.8826 -0.5357 -1.4936
N -0.6024 -4.4631 -1.3334
C 1.0065 3.2750 1.2021
H 1.8381 -0.8208 -0.0390
H 1.0471 3.6505 2.2164
H -0.7022 -1.6636 2.1308

Rotational constants (GHz): 1.443, 0.306, 0.287